## Reaction enthalpies from bond strengths (calculated, gas phase, 298.15 K, bond dissociation enthalpies in kcal/mol, machine-learned potential, ±0.5 kcal/mol)

O=C(O)NC(F)(F)F + Cl (hydrogen chloride) -> O=C(O)NCl + FC(F)F (fluoroform)
Broken: N-C in O=C(O)NC(F)(F)F 104.7, Cl-H in Cl (hydrogen chloride) 103.0
Formed: N-Cl in O=C(O)NCl 63.0, C-H in FC(F)F (fluoroform) 106.6
ΔH = 207.7 - 169.6 = 38.1 kcal/mol

CN=CC=CC(C)(C)C + Cl (hydrogen chloride) -> CN=CCl + C=CC(C)(C)C
Broken: C-C in CN=CC=CC(C)(C)C 104.6, Cl-H in Cl (hydrogen chloride) 103.0
Formed: C-Cl in CN=CCl 86.6, C-H in C=CC(C)(C)C 110.6
ΔH = 207.6 - 197.2 = 10.4 kcal/mol

C=CCOC(=O)C(N)CO + O (water) -> NO (hydroxylamine) + C=CCOC(=O)CCO
Broken: N-C in C=CCOC(=O)C(N)CO 82.7, O-H in O (water) 118.6
Formed: N-O in NO (hydroxylamine) 63.6, C-H in C=CCOC(=O)CCO 96.3
ΔH = 201.3 - 159.9 = 41.4 kcal/mol

CN=NCC1CC1 + ClCl (chlorine) -> ClCN=NCC1CC1 + Cl (hydrogen chloride)
Broken: C-H in CN=NCC1CC1 89.2, Cl-Cl in ClCl (chlorine) 57.8
Formed: C-Cl in ClCN=NCC1CC1 70.5, H-Cl in Cl (hydrogen chloride) 103.0
ΔH = 147.0 - 173.5 = -26.5 kcal/mol